# Reaction energies (calculated, isolated molecules, 298.15 K, ±0.6 kcal/mol)

reaction	type	reaction enthalpy (kcal/mol)
O=S(=O)(O)OCCCCO + O → O=S(=O)(O)O + OCCCCO	hydrolysis of the sulfonate or sulfate	9.0
O=S(=O)(O)OCCCCO + ClCl → O=S(=O)(O)OCCC(Cl)CO + Cl	chlorination of a saturated carbon	-26.9
O=S(=O)(O)OCCCS + ClCl → O=S(=O)(O)OCCC(S)Cl + Cl	chlorination of a saturated carbon	-26.4
O=S(=O)(O)OCCCS + C → CCCOS(=O)(=O)O + CS	exchange of groups with methane	3.7
O=[N+]([O-])CCCC1CC1 + ClCl → O=[N+]([O-])CCCC1(Cl)CC1 + Cl	chlorination of a saturated carbon	-30.9
O=[N+]([O-])CCCC1CC1 + C → CCC1CC1 + CC[N+](=O)[O-]	exchange of groups with methane	3.6
O=[N+]([O-])CCCCF + C → CCCF + CC[N+](=O)[O-]	exchange of groups with methane	2.9
O=[N+]([O-])CCCCF + C → CCC[N+](=O)[O-] + CCF	exchange of groups with methane	2.2
O=[N+]([O-])CCCCO + ClCl → O=[N+]([O-])CCC(Cl)CO + Cl	chlorination of a saturated carbon	-30.7
O=[N+]([O-])CCCCO + 3 [H][H] → NCCCCO + 2 O	reduction of the nitro group with hydrogen	-104.1
O=[N+]([O-])CCCCc1ccccc1 + ClCl → O=[N+]([O-])CCCCc1cccc(Cl)c1 + Cl	chlorination of the aromatic ring	-29.5
O=[N+]([O-])CCCCc1ccccc1 + O[N+](=O)[O-] → O=[N+]([O-])CCCCc1ccccc1[N+](=O)[O-] + O	nitration of the aromatic ring with nitric acid	-28.0
O=[N+]([O-])CCCN[N+](=O)[O-] + ClCl → O=[N+]([O-])CCC(Cl)N[N+](=O)[O-] + Cl	chlorination of a saturated carbon	-27.9
O=[N+]([O-])CCCN[N+](=O)[O-] + 3 [H][H] → NCCCN[N+](=O)[O-] + 2 O	reduction of the nitro group with hydrogen	-104.9
O=[N+]([O-])CCCS + 3 [H][H] → NCCCS + 2 O	reduction of the nitro group with hydrogen	-102.3
O=[N+]([O-])CCCS + C → CCCS + C[N+](=O)[O-]	exchange of groups with methane	5.3